Relaxed molecules, computed positions (nm). Atoms in the order of the SMILES, hydrogens last

CCC[C@H](F)CN:

Angles: C1–C2–C3 112°, C2–C3–C4 113°, C3–C4–F5 109°, C3–C4–C6 113°, F5–C4–C6 108°, C4–C6–N7 115°

{"atoms": ["C", "C", "C", "C", "F", "C", "N", "H", "H", "H", "H", "H", "H", "H", "H", "H", "H", "H", "H"],
 "positions": [[0.036, 0.2568, 0.1457], [-0.038, 0.1616, 0.0528], [0.0364, 0.0301, 0.0349], [-0.035, -0.0676, -0.0556], [-0.1585, -0.0999, 0.0021], [0.041, -0.197, -0.0767], [-0.0262, -0.2961, -0.1591], [0.0487, 0.2124, 0.2444], [-0.018, 0.3505, 0.1578], [0.1351, 0.28, 0.1068], [-0.1376, 0.1411, 0.092], [-0.0519, 0.2085, -0.0449], [0.1356, 0.049, -0.0072], [0.0515, -0.0179, 0.132], [-0.0583, -0.0213, -0.152], [0.0608, -0.2412, 0.0211], [0.1377, -0.1733, -0.1214], [-0.0414, -0.2599, -0.2524], [-0.1175, -0.3157, -0.1205]]}

OCCCC=C=Cc1ccccc1:

Double bonds: C5=C6, C6=C7
Aromatic bonds: C8:C9, C8:C13, C9:C10, C10:C11, C11:C12, C12:C13

Angles: O1–C2–C3 108°, C2–C3–C4 112°, C3–C4–C5 114°, C4–C5–C6 125°, C5–C6–C7 179°, C6–C7–C8 125°, C7–C8–C9 119°, C7–C8–C13 122°, C9–C8–C13 119°, C8–C9–C10 121°, C9–C10–C11 120°, C10–C11–C12 120°, C11–C12–C13 120°, C8–C13–C12 120°

{"atoms": ["O", "C", "C", "C", "C", "C", "C", "C", "C", "C", "C", "C", "C", "H", "H", "H", "H", "H", "H", "H", "H", "H", "H", "H", "H", "H", "H"],
 "positions": [[0.0564, -0.2655, -0.3307], [0.019, -0.3212, -0.2051], [-0.0324, -0.2091, -0.1177], [-0.1555, -0.1421, -0.1764], [-0.2096, -0.0297, -0.092], [-0.1622, 0.0052, 0.0247], [-0.1118, 0.0406, 0.1407], [-0.0035, 0.1386, 0.1589], [0.0399, 0.1694, 0.288], [0.1423, 0.2612, 0.3086], [0.2029, 0.3234, 0.2001], [0.1603, 0.2932, 0.071], [0.0582, 0.2017, 0.0504], [0.0888, -0.336, -0.3869], [0.1049, -0.3691, -0.1575], [-0.0591, -0.3968, -0.2188], [-0.0554, -0.2495, -0.0189], [0.0469, -0.1353, -0.1042], [-0.132, -0.1034, -0.2756], [-0.2346, -0.2163, -0.1907], [-0.294, 0.0257, -0.132], [-0.1517, -0.0046, 0.2309], [-0.0072, 0.121, 0.3726], [0.1746, 0.284, 0.4092], [0.2825, 0.3947, 0.2159], [0.207, 0.3413, -0.0139], [0.0253, 0.1783, -0.05]]}